Dissociation curves (calculated, gas phase, molecules kept rigid in the shapes that they have in contact, zero with the same shapes far apart, ±0.4 kJ/mol):

C/C=C/CC and methyl formate (COC=O), C···C

| distance (Å) | interaction energy (kJ/mol) |
| --- | --- |
| 3.08 | -6 |
| 3.28 | -11 |
| 3.48 | -13 |
| 3.68 | -12 |
| 3.88 | -10 |
| 4.18 | -8 |
| 4.48 | -6 |
| 4.98 | -3 |
| 5.48 | -2 |
| 6.48 | -1 |
| 7.48 | 0 |
| 9.48 | 0 |

methyl formate (COC=O) and acetonitrile (CC#N), O···C

| distance (Å) | interaction energy (kJ/mol) |
| --- | --- |
| 2.75 | -11 |
| 2.95 | -19 |
| 3.15 | -21 |
| 3.35 | -20 |
| 3.55 | -18 |
| 3.85 | -15 |
| 4.15 | -11 |
| 4.65 | -8 |
| 5.15 | -5 |
| 6.15 | -3 |
| 7.15 | -1 |
| 9.15 | -1 |

OC[C@@H](Cl)CCl and hydrogen bromide (Br), O···Br

| distance (Å) | interaction energy (kJ/mol) |
| --- | --- |
| 2.89 | -8 |
| 3.09 | -20 |
| 3.29 | -23 |
| 3.49 | -21 |
| 3.69 | -18 |
| 3.99 | -13 |
| 4.29 | -9 |
| 4.79 | -5 |
| 5.29 | -3 |
| 6.29 | -1 |
| 7.29 | 0 |
| 9.29 | 0 |